# Geometry, calculated (gas phase, Å, at the energy minimum)

24
C10H10O3S
C 1.20 -1.51 -3.12
C 1.23 -0.33 -2.89
H -1.78 0.61 2.63
S 0.66 -0.84 2.30
O 0.27 -0.54 3.65
H 0.53 -3.14 2.53
H -1.06 -2.44 2.10
C -1.42 0.80 1.64
H -3.04 2.07 1.04
O 2.04 -0.82 1.92
H 1.26 0.02 -0.31
C -0.39 1.30 -0.92
C -0.22 0.24 1.22
C -1.60 1.86 -0.52
C -2.11 1.62 0.74
C 1.27 1.11 -2.60
C 0.32 0.48 -0.05
H 0.21 -2.63 0.85
H 2.05 1.32 -1.87
H 1.51 1.65 -3.51
O 0.03 1.63 -2.17
C 0.01 -2.43 1.90
H -2.13 2.49 -1.22
H 1.17 -2.55 -3.34

Structure: C#CCOc1cccc(S(C)(=O)=O)c1